## Fish of single atoms of Al, Cl and H, Al5H5Cl4, computed

Start (Å):
H (3.04, 0.68, -0.04); Al (1.74, 1.30, 0.01); Cl (0.17, 2.15, -0.00); H (-0.99, 1.40, 0.06); Al (-2.07, 0.33, -0.02); Cl (-3.22, -0.64, 0.06); H (-4.38, -1.53, -0.01); Al (-4.43, -0.05, -0.09); Cl (-4.49, 1.49, -0.01); H (-3.39, 0.66, -0.07); Al (-0.89, -1.23, 0.07); Cl (0.20, -2.08, 0.07); H (1.59, -1.35, -0.03); Al (2.95, -0.65, -0.05)

Relaxed: Al2H3Cl2, Al2H2Cl and AlCl
Energy released: 7579 kJ/mol, ±2%

Relaxed positions (Å):
H (2.63, 0.99, 0.69); Al (2.12, 1.25, -0.94); Cl (2.56, 3.04, -1.92); H (-2.16, 0.90, 2.49); Al (-2.03, 0.12, 1.13); Cl (-3.13, -1.90, 1.40); H (-4.78, -1.22, -1.23); Al (-4.57, -0.65, 0.20); Cl (-6.15, -0.03, 1.41); H (-3.41, 0.59, 0.20); Al (-0.08, -0.26, -0.48); Cl (-0.64, -1.42, -2.17); H (3.09, -0.15, -1.18); Al (2.41, -0.76, 0.37)

Heated to 2200 K, 1.5 ps at each temperature: Al2H2Cl3, AlH2, AlCl and AlH